# Computed bond dissociation enthalpy by substituent (gas phase, 298.15 K, ±2 kJ/mol)

| substituent | molecule | product | bond dissociation enthalpy (kJ/mol) |
| --- | --- | --- | --- |
| cyanomethyl | N#CCCCC(Cl)CN | [CH2]CCC#N + NC[CH]Cl | 373.6 |
| H | CCC(Cl)CN | [CH2]C + NC[CH]Cl | 370.7 |
| allyl | C=CCCCC(Cl)CN | [CH2]CCC=C + NC[CH]Cl | 371.6 |
| carbamoyl | NCC(Cl)CCC(N)=O | NC[CH]Cl + [CH2]CC(N)=O | 379.3 |
| amino | NCCC(Cl)CN | [CH2]CN + NC[CH]Cl | 375.9 |